Calculated positions (Å), relaxed molecules. Atoms in the order of the SMILES, hydrogens last

atom,x (Å),y (Å),z (Å)
O1,0.83,-0.95,2.55
C2,-0.18,-1.16,1.92
O3,-1.36,-1.42,2.51
C4,-0.27,-1.24,0.42
C5,-0.04,-2.68,-0.03
C6,-0.27,-2.82,-1.53
C7,0.40,-1.71,-2.29
C8,0.86,-0.60,-1.71
C9,0.74,-0.30,-0.24
C10,0.37,1.15,-0.01
C11,1.01,1.90,0.98
C12,0.65,3.22,1.22
C13,-0.36,3.80,0.47
Cl14,-0.82,5.44,0.77
C15,-1.03,3.07,-0.51
C16,-0.66,1.75,-0.74
H17,-1.20,-1.40,3.46
H18,-1.29,-0.94,0.13
H19,0.99,-2.95,0.22
H20,-0.69,-3.36,0.52
H21,0.11,-3.78,-1.87
H22,-1.34,-2.82,-1.74
H23,0.52,-1.84,-3.36
H24,1.36,0.15,-2.32
H25,1.71,-0.47,0.24
H26,1.80,1.44,1.56
H27,1.16,3.80,1.98
H28,-1.82,3.54,-1.08
H29,-1.17,1.19,-1.51

Bonds of each atom but hydrogen, with their lengths:
O1: C2 1.21
C2: O1 1.21, O3 1.34, C4 1.50
O3: C2 1.34, H17 0.96
C4: C2 1.50, C5 1.53, C9 1.53, H18 1.10
C5: C4 1.53, C6 1.52, H19 1.09, H20 1.09
C6: C5 1.52, C7 1.50, H21 1.09, H22 1.09
C7: C6 1.50, C8 1.33, H23 1.08
C8: C7 1.33, C9 1.51, H24 1.09
C9: C4 1.53, C8 1.51, C10 1.51, H25 1.10
C10: C9 1.51, C11 1.40, C16 1.40
C11: C10 1.40, C12 1.39, H26 1.08
C12: C11 1.39, C13 1.39, H27 1.08
C13: C12 1.39, Cl14 1.73, C15 1.39
Cl14: C13 1.73
C15: C13 1.39, C16 1.39, H28 1.08
C16: C10 1.40, C15 1.39, H29 1.08

Double bonds: O1=C2, C7=C8
Aromatic bonds: C10:C11, C10:C16, C11:C12, C12:C13, C13:C15, C15:C16

SMILES: O=C(O)[C@@H]1CCC=C[C@H]1c1ccc(Cl)cc1

---

atom,x (Å),y (Å),z (Å)
N1,-1.15,2.45,-2.66
C2,-1.60,1.83,-1.79
C3,-2.17,1.05,-0.69
C4,-1.19,0.84,0.45
C5,-1.44,1.49,1.57
O6,-1.66,2.05,2.57
C7,-0.01,-0.02,0.33
C8,0.31,-0.61,-0.90
C9,1.42,-1.44,-1.02
C10,2.21,-1.69,0.08
Cl11,3.59,-2.72,-0.06
C12,1.92,-1.11,1.31
C13,0.81,-0.29,1.43
H14,-3.06,1.56,-0.34
H15,-2.48,0.08,-1.08
H16,-0.29,-0.42,-1.78
H17,1.66,-1.89,-1.97
H18,2.55,-1.31,2.17
H19,0.59,0.16,2.39

Bonds of each atom but hydrogen, with their lengths:
N1: C2 1.16
C2: N1 1.16, C3 1.46
C3: C2 1.46, C4 1.52, H14 1.08, H15 1.09
C4: C3 1.52, C5 1.32, C7 1.47
C5: C4 1.32, O6 1.17
O6: C5 1.17
C7: C4 1.47, C8 1.40, C13 1.40
C8: C7 1.40, C9 1.39, H16 1.08
C9: C8 1.39, C10 1.38, H17 1.08
C10: C9 1.38, Cl11 1.73, C12 1.39
Cl11: C10 1.73
C12: C10 1.39, C13 1.39, H18 1.08
C13: C7 1.40, C12 1.39, H19 1.08

Double bonds: C4=C5, C5=O6
Triple bond: N1#C2
Aromatic bonds: C7:C8, C7:C13, C8:C9, C9:C10, C10:C12, C12:C13

SMILES: N#CCC(=C=O)c1ccc(Cl)cc1